# Computed geometry (gas phase, Å, at the energy minimum)

## Br/N=C\C=C/Cc1ccccc1, C10H10BrN

22
C10H10BrN
H -0.4058 2.2121 -0.4126
C 1.3578 1.4159 1.3045
N -3.4559 -1.3713 -2.3887
C 2.2620 0.9017 2.2295
H 1.3710 2.4720 1.0680
H -0.9342 -0.6677 -3.3078
H 2.9759 1.5586 2.7060
C -0.5583 1.1350 -0.3221
C -2.5426 -0.6415 -1.8602
H 0.6004 0.6947 -2.1238
C -0.3656 0.5065 -1.6681
H 1.3061 -2.3450 2.1556
C 0.4260 -0.7747 0.9942
H -1.5732 0.9888 0.0446
H -0.2827 -1.4329 0.5069
C 0.4305 0.5852 0.6814
H -2.8560 -0.2654 -0.8892
Br -3.0475 -2.1024 -4.0921
C -1.2244 -0.2740 -2.3444
C 1.3241 -1.2904 1.9196
C 2.2460 -0.4521 2.5400
H 2.9462 -0.8532 3.2587

Rotational constants (GHz): 2.307, 0.202, 0.194

## Br/N=C\C=C\Cc1ccccc1, C10H10BrN

22
C10H10BrN
C -2.5292 -1.6971 -0.1380
N 0.8503 4.0020 -0.9653
H 2.2504 -1.3419 0.0270
H 0.4943 -1.6915 -1.6695
H -1.8700 -2.2490 -2.1052
H -3.5648 -1.9412 -0.3272
C 1.0472 1.6348 -0.2150
H 2.9434 1.0341 0.4314
C 1.5859 -0.6926 0.6035
C -1.5767 -1.8709 -1.1361
C -2.1420 -1.2125 1.1065
H -2.8765 -1.0775 1.8878
Br -0.9877 3.7085 -1.3384
C 1.9132 0.7325 0.2652
C 1.4847 2.9877 -0.5060
H 1.8418 -0.8623 1.6528
H 0.0128 1.3784 -0.3960
C -0.2446 -1.5582 -0.8894
C 0.1535 -1.0725 0.3549
H 2.5325 3.2170 -0.3115
H -0.5103 -0.5253 2.3192
C -0.8083 -0.9027 1.3492

Rotational constants (GHz): 1.024, 0.357, 0.292

## Br/N=C/C=C\c1ccccc1, C9H8BrN

19
C9H8BrN
C 0.5496 0.3459 1.5889
H -3.0094 -1.5174 -1.9453
H 1.6616 1.0481 -0.8389
H -3.7541 -0.2153 0.0249
H 0.2225 0.2971 2.6214
C -1.7707 0.0611 0.7839
H -0.6019 -1.9947 -2.2624
H -2.0980 0.6258 1.6471
N 3.5330 1.5138 -0.0454
H 2.3857 1.1803 2.1832
C -2.7026 -0.4110 -0.1298
H 1.0478 -1.1751 -0.6305
Br 4.0841 1.8691 -1.8155
C 0.0023 -0.9287 -0.5060
C -2.2844 -1.1422 -1.2375
C -0.9314 -1.4059 -1.4182
C 1.7627 0.8781 1.3525
C -0.4037 -0.1717 0.5977
C 2.3072 1.1427 0.0298

Rotational constants (GHz): 1.805, 0.299, 0.267

## Br/N=C\C=C\c1ccccc1, C9H8BrN

19
C9H8BrN
C -1.0762 0.1057 -1.5740
C 0.5557 -1.0072 -2.9460
C -0.0420 0.5239 1.9873
Br 1.5189 0.4877 4.6848
C -0.6401 1.1028 3.1706
H 2.3592 -1.6011 -1.9419
H -1.6945 0.9907 0.7992
H 0.9428 0.0904 2.0818
N -0.2083 1.2098 4.3744
C 1.3955 -1.1228 -1.8396
H -1.3384 -0.2973 -3.6633
H -2.0404 0.5859 -1.4681
H 0.8674 -1.3952 -3.9051
C 1.0022 -0.6263 -0.6070
H -1.6343 1.5346 3.0555
C -0.7083 0.5367 0.8182
C -0.2435 -0.0034 -0.4566
H 1.6662 -0.7235 0.2403
C -0.6818 -0.3914 -2.8103

Rotational constants (GHz): 2.508, 0.261, 0.236

## Br/N=C/C=C/c1cccs1, C7H6BrNS

16
C7H6BrNS
C 0.1717 0.1515 -1.6428
H -0.5465 -1.6358 2.0453
H -0.3017 -1.5569 -0.5235
S 0.3030 1.7403 1.1367
H -0.3721 -0.0819 4.1664
N 0.3581 0.1141 -3.9867
C 0.1132 1.5380 2.8251
H 0.4084 1.2080 -1.6686
C -0.2091 0.2512 3.1538
Br 0.2460 -0.9533 -5.5370
H -0.1184 -1.6064 -2.9034
H 0.2483 2.3777 3.4852
C -0.0506 0.0795 0.8354
C -0.3027 -0.5843 2.0131
C 0.1212 -0.5440 -2.9109
C -0.0689 -0.4976 -0.4881

Rotational constants (GHz): 4.642, 0.203, 0.194

## Br/N=C\C=C/c1cccs1, C7H6BrNS

16
C7H6BrNS
C -0.8297 0.1214 -0.8601
C -0.6286 0.6525 2.8102
H -1.8717 0.3842 -1.0036
C 1.2739 -0.5167 -2.0301
H 1.2561 -0.1587 3.6095
C -0.4306 0.1816 0.5307
C -1.2151 0.7249 1.5247
H -0.6718 -0.2267 -2.9123
Br 1.0304 -1.4528 -4.5656
C -0.1398 -0.2102 -1.9722
S 1.0305 -0.4446 1.2053
H -1.0881 1.0272 3.7109
N 1.9822 -0.9948 -2.9889
H -2.1821 1.1601 1.3206
H 1.8913 -0.2874 -1.1637
C 0.5930 0.0400 2.7846

Rotational constants (GHz): 3.408, 0.274, 0.255